Acidities (calculated, gas phase, 298.15 K, ±0.4 kcal/mol)

OCc1cncs1

{"ion_formed": "[O-]Cc1cncs1", "atom": "O", "deprotonation_enthalpy_kcal_per_mol": 363.2}

Oc1cncs1

{"ion_formed": "[O-]c1cncs1", "atom": "O", "deprotonation_enthalpy_kcal_per_mol": 332.3}

Sc1cncs1

{"ion_formed": "[S-]c1cncs1", "atom": "S", "deprotonation_enthalpy_kcal_per_mol": 330.6}